## Conformers, computed (gas phase, atoms numbered as in the SMILES, hydrogens last, ±0.1 kcal/mol)

### C=C[C@@H](N)C[C@@H](C=C)[S@](C)=O

{"conformer": "1", "shape": "C1-C2-C3-N4 126°; C2-C3-N4-H16 -44°; C2-C3-C5-C6 -166°; C3-C5-C6-C7 179°; C5-C6-C7-C8 -118°; hydrogen bond N4-H···O11 2.19 Å", "relative_energy_kcal_per_mol": 0.00}
{"conformer": "2", "shape": "C1-C2-C3-N4 127°; C2-C3-N4-H16 -44°; C2-C3-C5-C6 -165°; C3-C5-C6-C7 177°; C5-C6-C7-C8 38°; hydrogen bond N4-H···O11 2.21 Å", "relative_energy_kcal_per_mol": 0.71}
{"conformer": "3", "shape": "C1-C2-C3-N4 117°; C2-C3-N4-H16 -53°; C2-C3-C5-C6 59°; C3-C5-C6-C7 66°; C5-C6-C7-C8 31°", "relative_energy_kcal_per_mol": 1.20}
{"conformer": "4", "shape": "C1-C2-C3-N4 4°; C2-C3-N4-H16 -165°; C2-C3-C5-C6 -176°; C3-C5-C6-C7 -178°; C5-C6-C7-C8 -118°; hydrogen bond N4-H···O11 2.24 Å", "relative_energy_kcal_per_mol": 1.76}
{"conformer": "5", "shape": "C1-C2-C3-N4 117°; C2-C3-N4-H16 -59°; C2-C3-C5-C6 177°; C3-C5-C6-C7 175°; C5-C6-C7-C8 1°", "relative_energy_kcal_per_mol": 2.04}

### CC(=O)N[C@@H]1[C@@H]2CS[C@@H](OCc3cccc(O)c3)C[C@H]2NN1C#N

{"conformer": "1", "shape": "C1-C2-N4-C5 -171°; C2-N4-C5-C6 -94°; S8-C9-O10-C11 -69°; C9-O10-C11-C12 -60°; O10-C11-C12-C13 117°; C5 on C6 equatorial; O10 on C9 equatorial; N21 on C20 equatorial", "relative_energy_kcal_per_mol": 0.00}
{"conformer": "2", "shape": "C1-C2-N4-C5 -170°; C2-N4-C5-C6 -91°; S8-C9-O10-C11 -72°; C9-O10-C11-C12 -62°; O10-C11-C12-C13 -57°; C5 on C6 equatorial; O10 on C9 equatorial; N21 on C20 equatorial", "relative_energy_kcal_per_mol": 2.30}
{"conformer": "3", "shape": "C1-C2-N4-C5 -168°; C2-N4-C5-C6 -96°; S8-C9-O10-C11 -148°; C9-O10-C11-C12 66°; O10-C11-C12-C13 35°; C5 on C6 equatorial; O10 on C9 equatorial; N21 on C20 equatorial", "relative_energy_kcal_per_mol": 2.68}
{"conformer": "4", "shape": "C1-C2-N4-C5 -166°; C2-N4-C5-C6 -95°; S8-C9-O10-C11 47°; C9-O10-C11-C12 66°; O10-C11-C12-C13 63°; C5 on C6 equatorial; O10 on C9 equatorial; N21 on C20 equatorial", "relative_energy_kcal_per_mol": 3.24}
{"conformer": "5", "shape": "C1-C2-N4-C5 -169°; C2-N4-C5-C6 -90°; S8-C9-O10-C11 -71°; C9-O10-C11-C12 -173°; O10-C11-C12-C13 -165°; C5 on C6 equatorial; O10 on C9 equatorial; N21 on C20 equatorial", "relative_energy_kcal_per_mol": 3.93}

### CC(=O)N[C@@H]1[C@@H]2CS[C@H](OCc3cccc(O)c3)C[C@@H]2NN1C#N

{"conformer": "1", "shape": "C1-C2-N4-C5 7°; C2-N4-C5-C6 -157°; S8-C9-O10-C11 64°; C9-O10-C11-C12 -100°; O10-C11-C12-C13 139°; hydrogen bond O17-H···N24 1.97 Å", "relative_energy_kcal_per_mol": 0.00}
{"conformer": "2", "shape": "C1-C2-N4-C5 180°; C2-N4-C5-C6 -86°; S8-C9-O10-C11 151°; C9-O10-C11-C12 -68°; O10-C11-C12-C13 140°; hydrogen bond N21-H···O10 2.11 Å", "relative_energy_kcal_per_mol": 2.97}
{"conformer": "3", "shape": "C1-C2-N4-C5 -165°; C2-N4-C5-C6 -90°; S8-C9-O10-C11 -53°; C9-O10-C11-C12 -82°; O10-C11-C12-C13 138°", "relative_energy_kcal_per_mol": 3.16}
{"conformer": "4", "shape": "C1-C2-N4-C5 -167°; C2-N4-C5-C6 -90°; S8-C9-O10-C11 68°; C9-O10-C11-C12 174°; O10-C11-C12-C13 -42°", "relative_energy_kcal_per_mol": 3.85}
{"conformer": "5", "shape": "C1-C2-N4-C5 -171°; C2-N4-C5-C6 -89°; S8-C9-O10-C11 161°; C9-O10-C11-C12 -170°; O10-C11-C12-C13 -162°", "relative_energy_kcal_per_mol": 6.49}

### CC(=O)N[C@@H]1[C@H]2CS[C@@H](OCc3cccc(O)c3)C[C@@H]2NN1C#N

{"conformer": "1", "shape": "C1-C2-N4-C5 -175°; C2-N4-C5-C6 -88°; S8-C9-O10-C11 -66°; C9-O10-C11-C12 -63°; O10-C11-C12-C13 125°; C5 on C6 equatorial; O10 on C9 axial; N21 on C20 equatorial", "relative_energy_kcal_per_mol": 0.00}
{"conformer": "2", "shape": "C1-C2-N4-C5 -172°; C2-N4-C5-C6 -91°; S8-C9-O10-C11 -63°; C9-O10-C11-C12 -60°; O10-C11-C12-C13 -59°; C5 on C6 equatorial; O10 on C9 axial; N21 on C20 equatorial", "relative_energy_kcal_per_mol": 0.05}
{"conformer": "3", "shape": "C1-C2-N4-C5 -175°; C2-N4-C5-C6 -90°; S8-C9-O10-C11 -69°; C9-O10-C11-C12 177°; O10-C11-C12-C13 115°; C5 on C6 equatorial; O10 on C9 axial; N21 on C20 equatorial", "relative_energy_kcal_per_mol": 1.33}
{"conformer": "4", "shape": "C1-C2-N4-C5 -176°; C2-N4-C5-C6 -89°; S8-C9-O10-C11 -68°; C9-O10-C11-C12 -175°; O10-C11-C12-C13 -128°; C5 on C6 equatorial; O10 on C9 axial; N21 on C20 equatorial", "relative_energy_kcal_per_mol": 1.57}
{"conformer": "5", "shape": "C1-C2-N4-C5 -172°; C2-N4-C5-C6 -88°; S8-C9-O10-C11 -68°; C9-O10-C11-C12 -179°; O10-C11-C12-C13 -176°; C5 on C6 equatorial; O10 on C9 axial; N21 on C20 equatorial", "relative_energy_kcal_per_mol": 1.59}